A distorted molecule: calculated positions (Å) and forces (eV/Å, ±0.009); atoms in the order of the SMILES, hydrogens last

Cc1ccc([C@H]2C(=O)NC(=O)[C@H]2Br)cc1:

Energy above the relaxed shape: 10.490 eV

25
positions, forces
C 1.119 -1.987 3.532 2.269 -4.249 -3.459
C 0.683 -1.278 2.160 3.173 -2.846 3.610
C -0.360 -1.782 1.391 5.790 8.444 -4.759
C -0.552 -1.015 0.080 -0.935 -6.608 7.760
C 0.225 -0.092 -0.215 6.114 9.402 -1.908
C -0.050 0.823 -1.482 1.296 -4.641 -0.170
C -0.980 0.170 -2.463 0.959 -7.922 -6.146
O -0.905 -1.221 -2.886 -0.987 8.246 2.752
N -1.598 1.189 -3.317 6.445 -1.139 8.200
C -1.323 2.362 -2.552 -10.627 6.677 -13.788
O -1.928 3.473 -3.134 3.930 -4.929 4.078
C -0.695 2.090 -1.453 7.502 5.001 9.734
Br -1.813 2.298 0.126 -0.454 0.132 -0.050
C 1.386 0.467 0.572 -3.582 -7.662 3.940
C 1.770 -0.451 1.835 -5.331 4.513 -7.530
H 0.830 -3.163 3.423 0.366 2.795 0.746
H 2.359 -2.060 3.658 -3.432 0.605 -0.350
H 0.671 -1.514 4.322 -0.903 0.797 2.155
H -0.998 -2.399 1.703 -4.806 -4.941 2.427
H -1.421 -1.184 -0.325 -4.157 -1.106 -2.857
H 0.977 0.908 -1.935 -1.110 -0.056 -0.139
H -2.236 0.854 -3.897 -3.701 -0.635 -3.411
H 0.243 2.959 -1.241 -2.935 -2.030 -0.640
H 2.142 0.771 0.018 3.354 2.454 -2.199
H 2.681 -0.094 2.146 1.761 -0.300 2.006

Bond to hydrogen, length, relaxed length, force on H away from its neighbour:
C1–H16 1.216 1.089 -2.857
C1–H17 1.249 1.087 -3.479
C1–H18 1.024 1.090 2.426
C3–H19 0.941 1.082 7.305
C4–H20 0.974 1.081 5.091
C6–H21 1.126 1.096 -0.961
N9–H22 0.925 1.008 4.921
C12–H23 1.296 1.083 -3.590
C14–H24 0.985 1.084 4.567
C15–H25 1.027 1.081 2.066